## Calculated conformers (gas phase, atoms numbered as in the SMILES, hydrogens last, from a machine-learned potential, ±0.4 kJ/mol)

### c1[nH]cc2c1CCCC[C@@H]1CCC[C@@H]21

conformer  shape                    energy above the lowest (kJ/mol)
1          differs in other angles  0.0
2          differs in other angles  7.3
3          differs in other angles  15.8
4          differs in other angles  18.7
5          differs in other angles  23.7

### c1[nH]cc2c1CCCC[C@@H]1CCC[C@H]21

conformer  shape                    energy above the lowest (kJ/mol)
1          differs in other angles  0.0
2          differs in other angles  16.5
3          differs in other angles  21.5
4          differs in other angles  29.0

### c1[nH]cc2c1CO[C@@H](OCNNc1nnsn1)S[C@H]1CCN[C@@H]21

conformer  shape                                                                                                   energy above the lowest (kJ/mol)
1          O7-C8-O9-C10 45°; C8-O9-C10-N11 63°; O9-C10-N11-N12 -104°; C10-N11-N12-C13 -61°; N11-N12-C13-N14 170°   0.0
2          O7-C8-O9-C10 -180°; C8-O9-C10-N11 -131°; O9-C10-N11-N12 59°; C10-N11-N12-C13 90°; N11-N12-C13-N14 18°   1.9
3          O7-C8-O9-C10 -162°; C8-O9-C10-N11 168°; O9-C10-N11-N12 55°; C10-N11-N12-C13 84°; N11-N12-C13-N14 -163°  13.5
4          O7-C8-O9-C10 -71°; C8-O9-C10-N11 -134°; O9-C10-N11-N12 55°; C10-N11-N12-C13 89°; N11-N12-C13-N14 -162°  14.1
5          O7-C8-O9-C10 -69°; C8-O9-C10-N11 83°; O9-C10-N11-N12 60°; C10-N11-N12-C13 151°; N11-N12-C13-N14 -30°    17.3

### c1[nH]cc2c1CO[C@@H](OCNNc1nnsn1)S[C@H]1CCN[C@H]21

conformer  shape                                                                                                                                   energy above the lowest (kJ/mol)
1          O7-C8-O9-C10 -68°; C8-O9-C10-N11 -81°; O9-C10-N11-N12 -56°; C10-N11-N12-C13 99°; N11-N12-C13-N14 170°                                   0.0
2          O7-C8-O9-C10 -171°; C8-O9-C10-N11 93°; O9-C10-N11-N12 -68°; C10-N11-N12-C13 117°; N11-N12-C13-N14 160°                                  4.8
3          O7-C8-O9-C10 -70°; C8-O9-C10-N11 -130°; O9-C10-N11-N12 55°; C10-N11-N12-C13 -69°; N11-N12-C13-N14 -40°                                  5.8
4          O7-C8-O9-C10 -86°; C8-O9-C10-N11 74°; O9-C10-N11-N12 -76°; C10-N11-N12-C13 -142°; N11-N12-C13-N14 23°; hydrogen bond N12-H···O7 2.00 Å  6.0
5          O7-C8-O9-C10 49°; C8-O9-C10-N11 77°; O9-C10-N11-N12 51°; C10-N11-N12-C13 90°; N11-N12-C13-N14 -165°                                     11.9

### c1[nH]nc2c1[C@@H]1CCCC[C@@H]1C2

conformer  shape                                  energy above the lowest (kJ/mol)
1          C5 on C6 axial; C12 on C11 equatorial  0.0
2          C5 on C6 equatorial; C12 on C11 axial  0.6
3          differs in other angles                12.2
4          differs in other angles                12.2

### c1[nH]nc2c1[C@@H]1CCCC[C@H]1C2

conformer  shape                                       energy above the lowest (kJ/mol)
1          C5 on C6 equatorial; C12 on C11 equatorial  0.0
2          differs in other angles                     20.5